Calculated electron affinities of radicals (isolated molecules, 298.15 K, from a machine-learned potential, ±0.02 eV)

radical: anion | electron affinity (eV)
[O]Cc1csc(-c2ccccc2)n1: [O-]Cc1csc(-c2ccccc2)n1 | 2.276
[O]Cc1csc(Cl)n1: [O-]Cc1csc(Cl)n1 | 2.407
[O]Cc1csc(S)n1: [O-]Cc1csc(S)n1 | 2.309
OCc1csc([S])n1: OCc1csc([S-])n1 | 2.943
[O]Cc1cscn1: [O-]Cc1cscn1 | 2.206
[O]Cc1nc(-c2ccccc2)cs1: [O-]Cc1nc(-c2ccccc2)cs1 | 2.626
[O]Cc1nc(Br)cs1: [O-]Cc1nc(Br)cs1 | 2.795
[O]Cc1nc(C(F)(F)F)cs1: [O-]Cc1nc(C(F)(F)F)cs1 | 2.874